**Vibrations of CC(=O)/C=C/C=N/c1ccncc1, C10H10N2O (computed, isolated molecules, harmonic)**

Vibrational wavenumbers, cm⁻¹: 33, 51, 57, 90, 133, 141, 183, 240, 260, 293, 379, 392, 436, 494, 559, 577, 597, 647, 674, 754, 830, 849, 859, 873, 909, 972, 976, 996, 1003, 1007, 1019, 1047, 1080, 1101, 1173, 1202, 1228, 1249, 1258, 1284, 1323, 1354, 1388, 1402, 1444, 1473, 1484, 1524, 1604, 1635, 1653, 1680, 1760, 3040, 3041, 3110, 3160, 3169, 3172, 3178, 3195, 3199, 3213
Zero-point energy: 113.1 kcal/mol
Entropy at 298.15 K (vibrations below 60 cm^-1 counted as 60): 464.7 J/(mol K)
Rotational constants (GHz): 3.330, 0.248, 0.237